Tautomers (computed, gas phase, 298.15 K, ±0.018 eV)

tautomer A: tautomer B, ΔH (A to B) (eV), ΔG (A to B) (eV)
C=C(O)n1ncc(=O)[nH]1: CC(=O)n1ncc(O)n1, -1.230, -1.248
CC(=O)n1ncc(=O)[nH]1: CC(=O)n1ncc(O)n1, -0.253, -0.214
C=C(O)n1ncc(O)n1: CC(=O)n1ncc(O)n1, -0.676, -0.700
C=C(O)n1nccn1: CC(=O)n1nccn1, -0.623, -0.650
C=C(O)n1ncnn1: CC(=O)n1ncnn1, -0.611, -0.640
C=C(O)n1nnnc1C: CC(=O)n1nnnc1C, -0.800, -0.837
CC(C)N=c1cn[nH]s1: CC(C)Nc1cnns1, -0.457, -0.457
CC(C)N=c1nco[nH]1: CC(C)Nc1ncon1, -0.924, -0.922